## Computed deprotonation enthalpies of N#CCNC(=S)NCl (isolated molecules, 298.15 K, machine-learned potential, ±1.9 kJ/mol)

{"ion_formed": "N#CCNC(=S)[N-]Cl", "atom": "N", "deprotonation_enthalpy_kj_per_mol": 1351.4}
{"ion_formed": "N#CC[N-]C(=S)NCl", "atom": "N", "deprotonation_enthalpy_kj_per_mol": 1358.6}
{"ion_formed": "N#C[CH-]NC(=S)NCl", "atom": "C", "deprotonation_enthalpy_kj_per_mol": 1449.2}